## Enthalpies of isomers of C10H20SSi, calculated (gas phase, 298.15 K, ±0.2 kcal/mol)

{"isomer": "CS[C@H]1CCC=C[C@@H]1[Si](C)(C)C", "relative_enthalpy_kcal_per_mol": 0.0}
{"isomer": "CS[C@H]1CCC=C[C@H]1[Si](C)(C)C", "relative_enthalpy_kcal_per_mol": 0.5}